**Computed bond lengths and angles (isolated molecules, atoms numbered as in the SMILES, hydrogens last)**

CC(=O)N[C@@H]1C=CCC[C@@H]1c1ccco1

bond,length (Å)
C1-C2,1.508
C2=O3,1.219
C2-N4,1.362
N4-C5,1.453
C5-C6,1.502
C6=C7,1.333
C7-C8,1.499
C8-C9,1.524
C9-C10,1.532
C10-C11,1.488
C11:C12,1.358
C12:C13,1.433
C13:C14,1.353
C14:O15,1.363
C10-C5,1.545
O15:C11,1.368
C1-H16,1.088
C1-H17,1.090
C1-H18,1.086
N4-H19,1.006
C5-H20,1.092
C6-H21,1.084
C7-H22,1.083
C8-H23,1.091
C8-H24,1.093
C9-H25,1.090
C9-H26,1.093
C10-H27,1.090
C12-H28,1.076
C13-H29,1.075
C14-H30,1.074

angle,value (degrees)
C1-C2-O3,122.4
C1-C2-N4,115.5
O3-C2-N4,122.1
C2-N4-C5,120.3
N4-C5-C6,109.3
N4-C5-C10,112.2
C6-C5-C10,113.0
C5-C6-C7,124.0
C6-C7-C8,123.2
C7-C8-C9,111.4
C8-C9-C10,112.6
C9-C10-C11,114.1
C9-C10-C5,109.5
C11-C10-C5,112.3

CC(=O)N[C@@H]1C=CCC[C@H]1c1ccco1

bond,length (Å)
C1-C2,1.508
C2=O3,1.220
C2-N4,1.359
N4-C5,1.452
C5-C6,1.506
C6=C7,1.334
C7-C8,1.500
C8-C9,1.522
C9-C10,1.532
C10-C11,1.488
C11:C12,1.358
C12:C13,1.434
C13:C14,1.353
C14:O15,1.362
C10-C5,1.530
O15:C11,1.367
C1-H16,1.086
C1-H17,1.089
C1-H18,1.088
N4-H19,1.005
C5-H20,1.092
C6-H21,1.083
C7-H22,1.083
C8-H23,1.094
C8-H24,1.091
C9-H25,1.089
C9-H26,1.093
C10-H27,1.098
C12-H28,1.077
C13-H29,1.075
C14-H30,1.074

angle,value (degrees)
C1-C2-O3,122.0
C1-C2-N4,115.1
O3-C2-N4,122.9
C2-N4-C5,123.4
N4-C5-C6,109.8
N4-C5-C10,111.3
C6-C5-C10,111.3
C5-C6-C7,124.1
C6-C7-C8,123.0
C7-C8-C9,111.2
C8-C9-C10,110.8
C9-C10-C11,111.6
C9-C10-C5,109.8
C11-C10-C5,111.7

CC(=O)N[C@@H]1CCC=C[C@@H]1C#N

bond,length (Å)
C1-C2,1.506
C2=O3,1.219
C2-N4,1.364
N4-C5,1.445
C5-C6,1.518
C6-C7,1.525
C7-C8,1.500
C8=C9,1.333
C9-C10,1.510
C10-C11,1.469
C11#N12,1.157
C10-C5,1.542
C1-H13,1.086
C1-H14,1.088
C1-H15,1.089
N4-H16,1.005
C5-H17,1.091
C6-H18,1.094
C6-H19,1.090
C7-H20,1.091
C7-H21,1.094
C8-H22,1.083
C9-H23,1.081
C10-H24,1.091

angle,value (degrees)
C1-C2-O3,122.6
C1-C2-N4,115.8
O3-C2-N4,121.6
C2-N4-C5,120.5
N4-C5-C6,111.0
N4-C5-C10,112.0
C6-C5-C10,110.1
C5-C6-C7,110.2
C6-C7-C8,112.2
C7-C8-C9,124.0
C8-C9-C10,122.6
C9-C10-C11,110.8
C9-C10-C5,111.1
C11-C10-C5,109.8

CC(=O)N[C@@H]1CCC=C[C@H]1C(=O)O

bond,length (Å)
C1-C2,1.510
C2=O3,1.221
C2-N4,1.359
N4-C5,1.456
C5-C6,1.523
C6-C7,1.524
C7-C8,1.500
C8=C9,1.333
C9-C10,1.510
C10-C11,1.511
C11=O12,1.205
C11-O13,1.347
C10-C5,1.527
C1-H14,1.086
C1-H15,1.089
C1-H16,1.088
N4-H17,1.004
C5-H18,1.091
C6-H19,1.090
C6-H20,1.089
C7-H21,1.095
C7-H22,1.091
C8-H23,1.083
C9-H24,1.082
C10-H25,1.094
O13-H26,0.965

angle,value (degrees)
C1-C2-O3,121.8
C1-C2-N4,115.3
O3-C2-N4,122.9
C2-N4-C5,123.6
N4-C5-C6,113.1
N4-C5-C10,111.7
C6-C5-C10,110.3
C5-C6-C7,109.8
C6-C7-C8,111.6
C7-C8-C9,123.6
C8-C9-C10,122.9
C9-C10-C11,110.0
C9-C10-C5,111.6
C11-C10-C5,110.3

CC(=O)N[C@@H]1CCC=C[C@@H]1C(N)=O

bond,length (Å)
C1-C2,1.508
C2=O3,1.223
C2-N4,1.354
N4-C5,1.445
C5-C6,1.525
C6-C7,1.525
C7-C8,1.500
C8=C9,1.336
C9-C10,1.504
C10-C11,1.530
C11-N12,1.349
C11=O13,1.223
C10-C5,1.537
C1-H14,1.088
C1-H15,1.088
C1-H16,1.088
N4-H17,1.009
C5-H18,1.092
C6-H19,1.093
C6-H20,1.088
C7-H21,1.091
C7-H22,1.094
C8-H23,1.084
C9-H24,1.083
C10-H25,1.092
N12-H26,1.002
N12-H27,1.004

angle,value (degrees)
C1-C2-O3,122.1
C1-C2-N4,115.7
O3-C2-N4,122.3
C2-N4-C5,120.5
N4-C5-C6,112.8
N4-C5-C10,111.0
C6-C5-C10,110.2
C5-C6-C7,109.9
C6-C7-C8,112.3
C7-C8-C9,123.8
C8-C9-C10,123.2
C9-C10-C11,113.8
C9-C10-C5,109.4
C11-C10-C5,110.9

CC(=O)N[C@@H]1CCC=C[C@H]1C(N)=O

bond,length (Å)
C1-C2,1.506
C2=O3,1.226
C2-N4,1.353
N4-C5,1.454
C5-C6,1.525
C6-C7,1.523
C7-C8,1.500
C8=C9,1.333
C9-C10,1.510
C10-C11,1.531
C11-N12,1.351
C11=O13,1.219
C10-C5,1.527
C1-H14,1.088
C1-H15,1.087
C1-H16,1.087
N4-H17,1.005
C5-H18,1.090
C6-H19,1.090
C6-H20,1.095
C7-H21,1.091
C7-H22,1.094
C8-H23,1.083
C9-H24,1.082
C10-H25,1.096
N12-H26,1.005
N12-H27,1.011

angle,value (degrees)
C1-C2-O3,121.5
C1-C2-N4,116.2
O3-C2-N4,122.4
C2-N4-C5,123.5
N4-C5-C6,110.3
N4-C5-C10,111.7
C6-C5-C10,110.1
C5-C6-C7,110.6
C6-C7-C8,111.2
C7-C8-C9,123.3
C8-C9-C10,123.7
C9-C10-C11,107.4
C9-C10-C5,111.2
C11-C10-C5,117.0